Enthalpies of isomers, calculated (gas phase, 298.15 K, ±0.3 kcal/mol):

C6H8F4:

isomer	relative enthalpy (kcal/mol)
C=CC[C@H](F)CC(F)(F)F	0.0
C=C(C)C[C@H](F)C(F)(F)F	1.3

C10H17BrN2O4S:

isomer	relative enthalpy (kcal/mol)
COC(=O)[C@]1(Br)CCO[C@@H]2S[C@H](NN)C[C@@]21CO	0.0
COC(=O)[C@]1(Br)CCO[C@@H]2S[C@H](NN)C[C@]21CO	3.6
COC(=O)[C@]1(Br)CCO[C@H]2S[C@H](NN)C[C@]21CO	4.1
COC(=O)[C@]1(Br)CCO[C@H]2S[C@@H](NN)C[C@@]21CO	6.5

C3H6N2O2:

isomer	relative enthalpy (kcal/mol)
CNC(=O)NC=O	0.0
CC(=O)O/C=N\N	40.6
C/N=N/CC(=O)O	44.3
NC(=O)C/C=N\O	45.6
N[N@]1C[C@H]1C(=O)O	58.4
N[C@H](CC=O)N=O	81.2
CCC(=N)[N+](=O)[O-]	88.5
CC(=N)C[N+](=O)[O-]	90.6
N/C=C\C[N+](=O)[O-]	91.6